**Reaction enthalpies from bond strengths (computed, gas phase, 298.15 K, bond dissociation enthalpies in kJ/mol, from a machine-learned potential, ±2 kJ/mol)**

CN(C)c1cccc(CCBr)c1 + N -> CN(C)c1cccc(CC(N)Br)c1 + [H][H]; broken C-H in CN(C)c1cccc(CCBr)c1 415, N-H in N 449; formed C-N in CN(C)c1cccc(CC(N)Br)c1 381, H-H in [H][H] 435; ΔH 864 - 816 = 48 kJ/mol

CN(C)c1cccc(NC(=O)CC2CC2)c1 + C -> Cc1cccc(N(C)C)c1 + NC(=O)CC1CC1; broken C-N in CN(C)c1cccc(NC(=O)CC2CC2)c1 467, C-H in C 438; formed C-C in Cc1cccc(N(C)C)c1 429, N-H in NC(=O)CC1CC1 467; ΔH 905 - 896 = 9 kJ/mol

NNC(S)C(=O)O + [H][H] -> NN + O=C(O)CS; broken N-C in NNC(S)C(=O)O 220, H-H in [H][H] 435; formed N-H in NN 344, C-H in O=C(O)CS 350; ΔH 655 - 694 = -39 kJ/mol

C=CC([SiH3])S(C)=O + C -> CS(C)=O + C=CC[SiH3]; broken S-C in C=CC([SiH3])S(C)=O 161, C-H in C 438; formed S-C in CS(C)=O 227, C-H in C=CC[SiH3] 357; ΔH 599 - 584 = 15 kJ/mol